## Binding of pairs of molecules (calculated, gas phase, best geometry found, against the relaxed molecules far apart, ±0.4 kJ/mol)

pair: energy gained on contact (kJ/mol) | closest contact
FC(F)BCS with CC (ethane): 14.2 | B···H 2.32 Å
CC(C)CN with Fc1ccccc1 (fluorobenzene): 16.6 | H···C 2.79 Å
CC(C)=C=O with Fc1ccccc1 (fluorobenzene): 16.8 | H···F 2.92 Å
C[C@@H](Br)P(C)C with Fc1ccccc1 (fluorobenzene): 17.4 | H···C 2.74 Å
S=CC1CCC1 with C#N (hydrogen cyanide): 19.2 | H···H 2.50 Å
C#CCCC=C with CC(C)=O (acetone): 19.9 | H···O 2.62 Å
C=CCCN=C with O=c1cc[nH]c(=O)[nH]1 (uracil): 49.0 | N···H 1.89 Å
O=C(NO)NO with OC=O: 63.3 | O···H 1.67 Å

19
FC(F)BCS and CC, energy gained on contact 14.2 kJ/mol
F -0.53 3.01 1.81
C 0.17 2.07 1.08
F 0.36 2.59 -0.17
B -0.74 0.76 1.09
C -1.63 0.46 -0.15
S -2.48 -1.13 -0.03
H 1.16 1.98 1.54
H -0.82 0.16 2.11
H -2.36 1.28 -0.17
H -1.05 0.54 -1.07
H -3.16 -1.06 -1.17
C 1.23 -1.81 -1.18
C 1.54 -0.84 -0.05
H 1.96 -1.72 -1.98
H 1.26 -2.84 -0.82
H 0.24 -1.64 -1.59
H 0.80 -0.94 0.76
H 1.54 0.19 -0.41
H 2.51 -1.03 0.40

23
CC(C)=C=O and Fc1ccccc1, energy gained on contact 16.8 kJ/mol
C 2.16 -0.66 -1.47
C 1.74 0.61 -0.79
C 0.61 1.42 -1.36
C 2.30 0.98 0.34
O 2.78 1.31 1.36
H 1.32 -1.35 -1.53
H 2.96 -1.17 -0.93
H 2.51 -0.46 -2.48
H 0.41 2.31 -0.77
H 0.84 1.72 -2.38
H -0.30 0.82 -1.38
F 0.81 -1.86 1.30
C -0.32 -1.16 1.13
C -0.50 -0.00 1.86
C -1.67 0.72 1.67
C -2.63 0.28 0.76
C -2.42 -0.89 0.04
C -1.26 -1.63 0.22
H 0.27 0.32 2.55
H -1.83 1.63 2.23
H -3.54 0.85 0.61
H -3.17 -1.24 -0.66
H -1.07 -2.54 -0.32